Conformers (calculated, isolated molecules, atoms numbered as in the SMILES, hydrogens last, from a machine-learned potential, ±0.1 kcal/mol)

**C[C@@H](CC(=O)O)c1ccc(S(N)(=O)=O)o1**

| conformer | shape | relative energy (kcal/mol) |
| --- | --- | --- |
| 1 | C1-C2-C3-C4 -71°; C2-C3-C4-O5 -16°; C3-C4-O6-H22 178°; C1-C2-C7-C8 115°; C9-C10-S11-N12 114° | 0.00 |
| 2 | C1-C2-C3-C4 -60°; C2-C3-C4-O5 127°; C3-C4-O6-H22 -179°; C1-C2-C7-C8 121°; C9-C10-S11-N12 118° | 0.90 |
| 3 | C1-C2-C3-C4 -168°; C2-C3-C4-O5 19°; C3-C4-O6-H22 -178°; C1-C2-C7-C8 127°; C9-C10-S11-N12 3° | 1.42 |
| 4 | C1-C2-C3-C4 -69°; C2-C3-C4-O5 -16°; C3-C4-O6-H22 178°; C1-C2-C7-C8 119°; C9-C10-S11-N12 1° | 1.59 |

**C[C@@H](CC(=O)OB(O)O)OCc1cccc(C(=O)OC[N+](=O)[O-])c1**

| conformer | shape | relative energy (kcal/mol) |
| --- | --- | --- |
| 1 | C1-C2-C3-C4 -175°; C2-C3-C4-O5 56°; C3-C4-O6-B7 173°; C4-O6-B7-O8 180°; O6-B7-O8-H31 -180°; hydrogen bond O9-H···O5 1.86 Å | 0.00 |
| 2 | C1-C2-C3-C4 173°; C2-C3-C4-O5 -124°; C3-C4-O6-B7 -173°; C4-O6-B7-O8 179°; O6-B7-O8-H31 1°; hydrogen bond O9-H···O5 1.88 Å | 1.95 |
| 3 | C1-C2-C3-C4 -72°; C2-C3-C4-O5 -11°; C3-C4-O6-B7 178°; C4-O6-B7-O8 -180°; O6-B7-O8-H31 180°; hydrogen bond O9-H···O5 1.88 Å | 2.13 |
| 4 | C1-C2-C3-C4 72°; C2-C3-C4-O5 -77°; C3-C4-O6-B7 -174°; C4-O6-B7-O8 178°; O6-B7-O8-H31 -180°; hydrogen bond O9-H···O5 1.87 Å | 3.32 |
| 5 | C1-C2-C3-C4 -69°; C2-C3-C4-O5 -12°; C3-C4-O6-B7 48°; C4-O6-B7-O8 7°; O6-B7-O8-H31 177° | 7.84 |

**C[C@@H](CC(=O)Oc1nnon1)c1[nH]nnc1N(C)C**

| conformer | shape | relative energy (kcal/mol) |
| --- | --- | --- |
| 1 | C1-C2-C3-C4 -175°; C2-C3-C4-O5 20°; C3-C4-O6-C7 -176°; C4-O6-C7-N8 76°; C1-C2-C12-N13 115° | 0.00 |
| 2 | C1-C2-C3-C4 61°; C2-C3-C4-O5 9°; C3-C4-O6-C7 -176°; C4-O6-C7-N8 76°; C1-C2-C12-N13 -57°; hydrogen bond N13-H···O5 2.18 Å | 0.13 |
| 3 | C1-C2-C3-C4 -166°; C2-C3-C4-O5 10°; C3-C4-O6-C7 -175°; C4-O6-C7-N8 78°; C1-C2-C12-N13 152°; hydrogen bond N13-H···O5 2.29 Å | 0.57 |
| 4 | C1-C2-C3-C4 -70°; C2-C3-C4-O5 -13°; C3-C4-O6-C7 174°; C4-O6-C7-N8 -76°; C1-C2-C12-N13 110° | 1.19 |

**C[C@@H](CC(=O)c1ccncn1)[C@@H](/N=N/c1ccccc1)S(N)(=O)=O**

| conformer | shape | relative energy (kcal/mol) |
| --- | --- | --- |
| 1 | C1-C2-C3-C4 179°; C2-C3-C4-O5 37°; C3-C4-C6-C7 177°; C1-C2-C12-N13 -68°; C2-C12-N13-N14 -108° | 0.00 |
| 2 | C1-C2-C3-C4 74°; C2-C3-C4-O5 -17°; C3-C4-C6-C7 -169°; C1-C2-C12-N13 69°; C2-C12-N13-N14 -116° | 1.20 |
| 3 | C1-C2-C3-C4 -72°; C2-C3-C4-O5 -8°; C3-C4-C6-C7 174°; C1-C2-C12-N13 57°; C2-C12-N13-N14 -120° | 1.34 |
| 4 | C1-C2-C3-C4 -76°; C2-C3-C4-O5 102°; C3-C4-C6-C7 173°; C1-C2-C12-N13 171°; C2-C12-N13-N14 -84° | 2.21 |
| 5 | C1-C2-C3-C4 -60°; C2-C3-C4-O5 107°; C3-C4-C6-C7 171°; C1-C2-C12-N13 -46°; C2-C12-N13-N14 -110° | 2.24 |

**C[C@@H](CC(=O)c1ccncn1)[C@H](/N=N/c1ccccc1)S(N)(=O)=O**

| conformer | shape | relative energy (kcal/mol) |
| --- | --- | --- |
| 1 | C1-C2-C3-C4 -148°; C2-C3-C4-O5 19°; C3-C4-C6-C7 168°; C1-C2-C12-N13 -65°; C2-C12-N13-N14 120°; hydrogen bond N22-H···O5 2.08 Å | 0.00 |
| 2 | C1-C2-C3-C4 -155°; C2-C3-C4-O5 37°; C3-C4-C6-C7 175°; C1-C2-C12-N13 179°; C2-C12-N13-N14 109° | 0.45 |
| 3 | C1-C2-C3-C4 -75°; C2-C3-C4-O5 -6°; C3-C4-C6-C7 172°; C1-C2-C12-N13 -77°; C2-C12-N13-N14 127° | 1.93 |
| 4 | C1-C2-C3-C4 -76°; C2-C3-C4-O5 -8°; C3-C4-C6-C7 -180°; C1-C2-C12-N13 -88°; C2-C12-N13-N14 108° | 2.98 |

**C[C@@H](CC(C)(C)C)[C@@H]1CCCC[C@@H]2NCCCC[C@@H]12**

| conformer | shape | relative energy (kcal/mol) |
| --- | --- | --- |
| 1 | C1-C2-C3-C4 -63°; C2-C3-C4-C5 -44°; C1-C2-C8-C9 -63° | 0.00 |
| 2 | C1-C2-C3-C4 -108°; C2-C3-C4-C5 -63°; C1-C2-C8-C9 84° | 1.00 |
| 3 | C1-C2-C3-C4 -96°; C2-C3-C4-C5 -69°; C1-C2-C8-C9 -56° | 1.22 |
| 4 | C1-C2-C3-C4 -99°; C2-C3-C4-C5 -66°; C1-C2-C8-C9 172° | 2.81 |
| 5 | C1-C2-C3-C4 -79°; C2-C3-C4-C5 180°; C1-C2-C8-C9 -67° | 3.00 |